Electron affinities of radicals (calculated, isolated molecules, 298.15 K, ±2 kJ/mol)

| radical | anion | electron affinity (kJ/mol) |
| --- | --- | --- |
| C=CC[N]C=COC | C=CC[N-]C=COC | 98 |
| C=CCNC=C[CH]C(C)=O | C=CCNC=C[CH-]C(C)=O | 138 |
| C=CC[N]C=CCc1ccccc1 | C=CC[N-]C=CCc1ccccc1 | 138 |
| C=CC[N]C=COc1ccccc1 | C=CC[N-]C=COc1ccccc1 | 139 |
| C=CC[N]C=CCCO | C=CC[N-]C=CCCO | 148 |
| C=CC[N]C=CCOC | C=CC[N-]C=CCOC | 160 |
| C=CC[N]C=CCC(C)=O | C=CC[N-]C=CCC(C)=O | 164 |
| C=CC[N]C=C[Si](C)(C)C | C=CC[N-]C=C[Si](C)(C)C | 170 |
| C=CC[N]C=CCO | C=CC[N-]C=CCO | 173 |
| C=CC[N]C=COC(F)(F)F | C=CC[N-]C=COC(F)(F)F | 174 |
| C=CC[N]C=CP(C)C | C=CC[N-]C=CP(C)C | 178 |
| [CH2]S(=O)C=CNCC=C | C=CCNC=CS([CH2-])=O | 180 |
| C=CC[N]C=C[SiH3] | C=CC[N-]C=C[SiH3] | 186 |
| [CH2]C(=O)CC=CNCC=C | C=CCNC=CCC([CH2-])=O | 206 |
| C=CCNC=CC[O] | C=CCNC=CC[O-] | 219 |
| C=CC[N]C=CS(C)=O | C=CC[N-]C=CS(C)=O | 227 |
| C=CCNC=CCC[O] | C=CCNC=CCC[O-] | 239 |